## Conformers of CC#C/C=C\[C@H]1C[C@@H]1COC, computed (gas phase, atoms numbered as in the SMILES, hydrogens last, from a machine-learned potential, ±0.4 kJ/mol)

conformer: shape | relative energy (kJ/mol)
- 1: C4-C5-C6-C7 156°; C7-C8-C9-O10 -161°; C8-C9-O10-C11 65° | 0.0
- 2: C4-C5-C6-C7 148°; C7-C8-C9-O10 84°; C8-C9-O10-C11 179° | 2.0
- 3: C4-C5-C6-C7 148°; C7-C8-C9-O10 -136°; C8-C9-O10-C11 -63° | 5.2
- 4: C4-C5-C6-C7 -33°; C7-C8-C9-O10 -151°; C8-C9-O10-C11 -178° | 10.9
- 5: C4-C5-C6-C7 -36°; C7-C8-C9-O10 -35°; C8-C9-O10-C11 180° | 11.0